Computed conformers (gas phase, atoms numbered as in the SMILES, hydrogens last, ±0.4 kJ/mol):

C=C[C@]1(S(C)(=O)=O)CN[C@H]2CCC[C@@H](Oc3nnnn3C)C[C@@]21F

conformer: shape | ΔE (kJ/mol)
1: C1-C2-C3-S4 140°; C2-C3-S4-C5 -53°; C13-C14-O15-C16 -78°; C14-O15-C16-N17 -2° | 0.0
2: C1-C2-C3-S4 -39°; C2-C3-S4-C5 -47°; C13-C14-O15-C16 -168°; C14-O15-C16-N17 23° | 0.9
3: C1-C2-C3-S4 144°; C2-C3-S4-C5 76°; C13-C14-O15-C16 -163°; C14-O15-C16-N17 3° | 4.0
4: C1-C2-C3-S4 106°; C2-C3-S4-C5 177°; C13-C14-O15-C16 -159°; C14-O15-C16-N17 5° | 6.0
5: C1-C2-C3-S4 141°; C2-C3-S4-C5 175°; C13-C14-O15-C16 62°; C14-O15-C16-N17 -6° | 7.7

C=C[C@]1(S(C)(=O)=O)CNCN1

1: C1-C2-C3-S4 -131°; C2-C3-S4-C5 72° | 0.0
2: C1-C2-C3-S4 -118°; C2-C3-S4-C5 59° | 0.1
3: C1-C2-C3-S4 -115°; C2-C3-S4-C5 66° | 4.5
4: C1-C2-C3-S4 -122°; C2-C3-S4-C5 56°; hydrogen bond N11-H···O7 2.29 Å | 4.6
5: C1-C2-C3-S4 91°; C2-C3-S4-C5 164° | 15.9

C=C[C@]1(S(C)(=O)=O)OCC[C@H](C)S1

1: C1-C2-C3-S4 121°; C2-C3-S4-C5 -70°; C2 on C3 equatorial; S4 on C3 axial; C12 on C11 equatorial | 0.0
2: C1-C2-C3-S4 -59°; C2-C3-S4-C5 -61°; C2 on C3 equatorial; S4 on C3 axial; C12 on C11 equatorial | 7.0
3: C1-C2-C3-S4 98°; C2-C3-S4-C5 48°; C2 on C3 equatorial; S4 on C3 axial; C12 on C11 equatorial | 9.9
4: C1-C2-C3-S4 -114°; C2-C3-S4-C5 59°; C2 on C3 equatorial; S4 on C3 axial; C12 on C11 equatorial | 10.1
5: C1-C2-C3-S4 122°; C2-C3-S4-C5 -70° | 14.3